**Electron affinities of radicals, computed (isolated molecules, 298.15 K, machine-learned potential, ±2 kJ/mol)**

radical: anion | electron affinity (kJ/mol)
- CC([O])COO: CC([O-])COO | 280.7
- CC(O)CO[O]: CC(O)CO[O-] | 193.8
- COC(=O)c1cc(C[O])cc(S)n1: COC(=O)c1cc(C[O-])cc(S)n1 | 256.0
- COC(=O)c1cc(CO)cc([S])n1: COC(=O)c1cc(CO)cc([S-])n1 | 282.5